# Bond dissociation enthalpies, calculated (gas phase, 298.15 K, from a machine-learned potential, ±0.02 eV)

## O=CC1CC(O)C(=O)O1

bond: radicals formed | bond dissociation enthalpy (eV)
C-C: formyl radical, [CH]=O + O=C1O[CH]CC1O | 3.455
C-O: O=CC1C[CH]C(=O)O1 + hydroxyl radical, [OH] | 3.870
C-H: O=[C]C1CC(O)C(=O)O1 + hydrogen atom, [H] | 3.922
C-H: O=C[C]1CC(O)C(=O)O1 + hydrogen atom, [H] | 3.682
C-H: O=CC1[CH]C(O)C(=O)O1 + hydrogen atom, [H] | 4.373
C-H: O=CC1C[C](O)C(=O)O1 + hydrogen atom, [H] | 3.663
O-H: [O]C1CC(C=O)OC1=O + hydrogen atom, [H] | 4.676

## OCc1ccc(-c2ccncc2)cc1

C-O: hydroxyl radical, [OH] + [CH2]c1ccc(-c2ccncc2)cc1 | 3.490
C-C: [CH2]O + [c]1ccc(-c2ccncc2)cc1 | 4.312
C-C: OCc1cc[c]cc1 + [c]1ccncc1 | 5.109
O-H: [O]Cc1ccc(-c2ccncc2)cc1 + hydrogen atom, [H] | 4.556
C-H: O[CH]c1ccc(-c2ccncc2)cc1 + hydrogen atom, [H] | 3.561
C-H: OCc1[c]cc(-c2ccncc2)cc1 + hydrogen atom, [H] | 4.891
C-H: OCc1c[c]c(-c2ccncc2)cc1 + hydrogen atom, [H] | 4.881
C-H: OCc1ccc(-c2[c]cncc2)cc1 + hydrogen atom, [H] | 4.899
C-H: OCc1ccc(-c2c[c]ncc2)cc1 + hydrogen atom, [H] | 4.658

## C=Cc1cncc(CO)c1

C-C: vinyl radical, [CH]=C + OCc1c[c]cnc1 | 5.045
C-C: C=Cc1c[c]cnc1 + [CH2]O | 4.314
C-O: [CH2]c1cncc(C=C)c1 + hydroxyl radical, [OH] | 3.536
C-H: [CH]=Cc1cncc(CO)c1 + hydrogen atom, [H] | 4.821
C-H: C=[C]c1cncc(CO)c1 + hydrogen atom, [H] | 4.493
C-H: C=Cc1[c]ncc(CO)c1 + hydrogen atom, [H] | 4.614
C-H: C=Cc1cn[c]c(CO)c1 + hydrogen atom, [H] | 4.642
C-H: C=Cc1cncc([CH]O)c1 + hydrogen atom, [H] | 3.613
O-H: C=Cc1cncc(C[O])c1 + hydrogen atom, [H] | 4.564
C-H: C=Cc1[c]c(CO)cnc1 + hydrogen atom, [H] | 4.870

## O=C(S)C1CCCN1

C-S: O=[C]C1CCCN1 + sulfanyl radical, [SH] | 3.220
C-C: O=[C]S + [CH]1CCCN1 | 3.208
S-H: O=C([S])C1CCCN1 + hydrogen atom, [H] | 3.584
C-H: O=C(S)[C]1CCCN1 + hydrogen atom, [H] | 3.218
C-H: O=C(S)C1[CH]CCN1 + hydrogen atom, [H] | 4.197
C-H: O=C(S)C1C[CH]CN1 + hydrogen atom, [H] | 4.225
C-H: O=C(S)C1CC[CH]N1 + hydrogen atom, [H] | 3.966
N-H: O=C(S)C1CCC[N]1 + hydrogen atom, [H] | 4.028